Calculated reaction enthalpies from bond strengths (gas phase, 298.15 K, bond dissociation enthalpies in kcal/mol, machine-learned potential, ±0.5 kcal/mol):

COC(=O)C1CN(OC)CCO1 + C -> COC + CON1CCOC(C=O)C1; broken O-C in COC(=O)C1CN(OC)CCO1 99.2, C-H in C 104.7; formed O-C in COC 83.5, C-H in CON1CCOC(C=O)C1 90.7; ΔH 203.9 - 174.2 = 29.7 kcal/mol

OC(=CC(F)F)CC1CO1 + BrBr -> BrCC1CO1 + OC(Br)=CC(F)F; broken C-C in OC(=CC(F)F)CC1CO1 102.6, Br-Br in BrBr 46.0; formed C-Br in BrCC1CO1 68.1, C-Br in OC(Br)=CC(F)F 77.6; ΔH 148.6 - 145.7 = 2.9 kcal/mol

N#CC(=S)Cc1ccncc1 + N -> N#CN + S=CCc1ccncc1; broken C-C in N#CC(=S)Cc1ccncc1 109.8, N-H in N 107.2; formed C-N in N#CN 116.9, C-H in S=CCc1ccncc1 92.6; ΔH 217.0 - 209.5 = 7.5 kcal/mol